Conformers, calculated (gas phase, atoms numbered as in the SMILES, hydrogens last, ±0.4 kJ/mol)

Nc1ccc(/C(CCC(=O)O)=N/O)cc1

{"conformer": "1", "shape": "H16-N1-C2-C3 157°; C4-C5-C6-C7 -167°; C5-C6-C7-C8 -97°; C6-C7-C8-C9 177°; C7-C8-C9-O10 -10°", "relative_energy_kj_per_mol": 0.00}
{"conformer": "2", "shape": "H16-N1-C2-C3 25°; C4-C5-C6-C7 22°; C5-C6-C7-C8 -114°; C6-C7-C8-C9 82°; C7-C8-C9-O10 27°", "relative_energy_kj_per_mol": 1.46}
{"conformer": "3", "shape": "H16-N1-C2-C3 156°; C4-C5-C6-C7 20°; C5-C6-C7-C8 -112°; C6-C7-C8-C9 81°; C7-C8-C9-O10 30°", "relative_energy_kj_per_mol": 1.48}
{"conformer": "4", "shape": "H16-N1-C2-C3 25°; C4-C5-C6-C7 -153°; C5-C6-C7-C8 94°; C6-C7-C8-C9 -177°; C7-C8-C9-O10 6°", "relative_energy_kj_per_mol": 1.49}

Nc1ccc(/C(CCC(=O)O)=N\O)cc1

{"conformer": "1", "shape": "H16-N1-C2-C3 26°; C4-C5-C6-C7 51°; C5-C6-C7-C8 -153°; C6-C7-C8-C9 67°; C7-C8-C9-O10 16°", "relative_energy_kj_per_mol": 0.00}
{"conformer": "2", "shape": "H16-N1-C2-C3 26°; C4-C5-C6-C7 -128°; C5-C6-C7-C8 -153°; C6-C7-C8-C9 68°; C7-C8-C9-O10 15°", "relative_energy_kj_per_mol": 0.46}
{"conformer": "3", "shape": "H16-N1-C2-C3 25°; C4-C5-C6-C7 -40°; C5-C6-C7-C8 -65°; C6-C7-C8-C9 172°; C7-C8-C9-O10 -13°", "relative_energy_kj_per_mol": 1.24}
{"conformer": "4", "shape": "H16-N1-C2-C3 -157°; C4-C5-C6-C7 -45°; C5-C6-C7-C8 -62°; C6-C7-C8-C9 81°; C7-C8-C9-O10 51°", "relative_energy_kj_per_mol": 3.05}
{"conformer": "5", "shape": "H16-N1-C2-C3 -157°; C4-C5-C6-C7 -54°; C5-C6-C7-C8 -65°; C6-C7-C8-C9 -60°; C7-C8-C9-O10 103°", "relative_energy_kj_per_mol": 4.64}

Nc1ccc(/C(Cc2cccs2)=N/O)cc1

{"conformer": "1", "shape": "H17-N1-C2-C3 27°; C4-C5-C6-C7 162°; C5-C6-C7-C8 86°; C6-C7-C8-C9 33°; C6-N13-O14-H26 -179°", "relative_energy_kj_per_mol": 0.00}
{"conformer": "2", "shape": "H17-N1-C2-C3 157°; C4-C5-C6-C7 -21°; C5-C6-C7-C8 87°; C6-C7-C8-C9 31°; C6-N13-O14-H26 -179°", "relative_energy_kj_per_mol": 0.24}
{"conformer": "3", "shape": "H17-N1-C2-C3 156°; C4-C5-C6-C7 -163°; C5-C6-C7-C8 -84°; C6-C7-C8-C9 -35°; C6-N13-O14-H26 178°", "relative_energy_kj_per_mol": 0.24}

Nc1ccc(/C(Cc2cccs2)=N\O)cc1

{"conformer": "1", "shape": "H17-N1-C2-C3 26°; C4-C5-C6-C7 -137°; C5-C6-C7-C8 59°; C6-C7-C8-C9 -117°; C6-N13-O14-H26 177°", "relative_energy_kj_per_mol": 0.00}
{"conformer": "2", "shape": "H17-N1-C2-C3 -157°; C4-C5-C6-C7 -45°; C5-C6-C7-C8 -61°; C6-C7-C8-C9 119°; C6-N13-O14-H26 -177°", "relative_energy_kj_per_mol": 0.01}
{"conformer": "3", "shape": "H17-N1-C2-C3 158°; C4-C5-C6-C7 -46°; C5-C6-C7-C8 -64°; C6-C7-C8-C9 109°; C6-N13-O14-H26 -177°", "relative_energy_kj_per_mol": 0.32}
{"conformer": "4", "shape": "H17-N1-C2-C3 -26°; C4-C5-C6-C7 -47°; C5-C6-C7-C8 -66°; C6-C7-C8-C9 -81°; C6-N13-O14-H26 -176°", "relative_energy_kj_per_mol": 1.38}
{"conformer": "5", "shape": "H17-N1-C2-C3 26°; C4-C5-C6-C7 47°; C5-C6-C7-C8 64°; C6-C7-C8-C9 77°; C6-N13-O14-H26 176°", "relative_energy_kj_per_mol": 1.43}